# Geometry and vibrations (calculated, gas phase, Å, at the energy minimum)

## CCC(C)(C)C1CC1, C8H16

24
CCC(C)(C)C1CC1
H -1.374 -0.218 -1.422
H -2.530 0.851 0.178
H 2.904 0.843 -1.196
H 1.472 0.969 0.797
H 1.719 -0.263 -2.018
C 0.817 -1.726 0.780
H -2.445 1.398 1.845
C 1.876 0.532 -1.305
H -0.063 1.465 -1.837
C 0.992 0.571 -0.091
C 0.012 -0.545 0.238
H -1.561 -0.921 1.650
H -1.261 1.968 0.672
C 0.796 1.574 -1.191
H 0.156 -2.543 1.077
C -1.844 1.104 0.986
C -0.943 -0.071 1.346
H 1.507 -2.101 0.024
H -1.470 -1.809 -0.678
H 1.400 -1.429 1.653
H 1.090 2.595 -1.002
H -0.339 0.196 2.218
C -0.783 -1.016 -0.977
H -0.128 -1.424 -1.747

Harmonic vibrations (cm^-1): 61, 93, 198, 240, 252, 257, 271, 298, 353, 388, 392, 468, 527, 674, 784, 790, 834, 846, 920, 939, 951, 972, 1009, 1023, 1049, 1067, 1075, 1091, 1116, 1148, 1202, 1215, 1232, 1249, 1272, 1350, 1372, 1398, 1404, 1415, 1427, 1469, 1486, 1492, 1500, 1508, 1512, 1516, 1521, 1525, 3014, 3023, 3037, 3043, 3052, 3099, 3102, 3106, 3112, 3121, 3126, 3129, 3146, 3151, 3228, 3241
Zero-point energy: 139.9 kcal/mol
Entropy at 298.15 K (vibrations below 60 cm^-1 counted as 60): 393.0 J/(mol K)
Rotational constants (GHz): 2.457, 1.769, 1.376

## CCC(C)(C)C1CCC1, C9H18

27
CCC(C)(C)C1CCC1
H 2.088 -0.350 -2.150
C 0.286 0.244 0.671
H 0.244 2.230 1.774
H -1.308 1.376 1.671
H -2.281 -0.076 -1.646
C 0.173 -1.103 -1.439
H -0.897 -1.321 1.653
C -0.228 1.250 1.730
C -0.350 0.149 -0.715
C 0.143 0.212 2.813
H 0.838 -1.674 1.755
H 1.359 0.414 0.548
H -0.301 -1.142 -2.424
H 2.196 -1.270 -0.651
H -0.414 2.294 -0.996
C 0.097 -0.878 1.720
H 1.938 -2.100 -2.176
H -0.523 0.108 3.666
H 1.160 0.364 3.171
H -0.417 1.377 -2.504
C -1.872 0.032 -0.640
H -0.183 -1.983 -0.894
H -2.323 0.918 -0.194
C 1.684 -1.205 -1.610
H 1.076 1.556 -1.575
C -0.002 1.416 -1.496
H -2.183 -0.838 -0.062

Harmonic vibrations (cm^-1): 55, 94, 141, 175, 228, 240, 267, 285, 304, 326, 360, 424, 472, 519, 582, 721, 776, 793, 824, 902, 920, 939, 949, 968, 975, 1001, 1021, 1044, 1049, 1076, 1101, 1136, 1199, 1213, 1252, 1254, 1259, 1267, 1273, 1285, 1306, 1331, 1376, 1390, 1402, 1416, 1421, 1480, 1486, 1489, 1494, 1500, 1511, 1512, 1513, 1519, 1522, 3014, 3024, 3030, 3036, 3043, 3052, 3057, 3063, 3068, 3096, 3100, 3106, 3109, 3111, 3113, 3118, 3119, 3132
Zero-point energy: 158.3 kcal/mol
Entropy at 298.15 K (vibrations below 60 cm^-1 counted as 60): 413.2 J/(mol K)
Rotational constants (GHz): 2.221, 1.209, 1.037

## CCC(C)(C)CC(C)=O, C8H16O

25
CCC(C)(C)CC(C)=O
H -0.061 2.590 2.468
H -2.011 -1.761 -0.395
H 1.665 1.362 -1.657
H -1.264 0.741 0.533
H -0.987 1.205 3.018
C 0.550 0.716 1.612
H -1.230 -1.544 1.171
H 0.293 -2.090 -1.432
C 1.611 0.318 -1.344
H -1.096 -3.075 0.327
C -0.201 0.865 0.306
H 0.670 1.442 3.619
H 1.009 -1.753 0.133
H 1.882 -0.301 -2.201
H -0.099 1.915 0.006
O 1.511 -0.007 1.755
C 0.201 -0.032 -0.870
H 2.341 0.152 -0.555
C -0.776 0.253 -2.012
H -0.743 1.307 -2.293
H -1.804 0.015 -1.737
C 0.156 -1.526 -0.505
C 0.017 1.543 2.758
C -1.119 -1.996 0.185
H -0.514 -0.337 -2.891

Harmonic vibrations (cm^-1): 19, 70, 99, 141, 177, 233, 236, 258, 282, 317, 334, 346, 391, 444, 464, 495, 610, 747, 790, 828, 845, 914, 953, 957, 987, 1014, 1018, 1033, 1086, 1100, 1179, 1193, 1240, 1276, 1305, 1329, 1382, 1385, 1399, 1403, 1416, 1421, 1449, 1474, 1486, 1488, 1497, 1501, 1507, 1510, 1516, 1524, 1773, 3010, 3024, 3026, 3031, 3036, 3043, 3049, 3092, 3094, 3099, 3107, 3110, 3113, 3117, 3135, 3162
Zero-point energy: 141.7 kcal/mol
Entropy at 298.15 K (vibrations below 60 cm^-1 counted as 60): 432.5 J/(mol K)
Rotational constants (GHz): 2.111, 1.146, 1.032

## CCC(C)(C)CCO, C7H16O

24
CCC(C)(C)CCO
H -2.622 -0.810 -0.248
H -1.780 -1.727 1.004
H -0.973 -1.708 -1.868
H -0.001 2.307 0.536
H 0.336 0.973 -1.562
C -0.579 0.851 -0.975
H -1.738 2.052 0.420
C -0.164 -1.591 -1.145
H -2.088 -0.010 1.235
H -1.387 0.734 -1.703
H 1.992 0.968 0.007
H -0.048 -2.537 -0.614
C -0.483 -0.456 -0.172
H 0.632 -1.346 1.438
C 0.582 -0.379 0.931
H 0.752 -1.400 -1.705
O 2.808 -0.029 1.632
H 0.279 0.350 1.686
H 3.701 0.195 1.366
C 1.979 -0.021 0.474
H -0.901 2.980 -0.815
H 2.344 -0.747 -0.258
C -0.818 2.115 -0.159
C -1.824 -0.764 0.494

Harmonic vibrations (cm^-1): 66, 97, 138, 185, 228, 243, 258, 269, 290, 338, 340, 368, 424, 479, 507, 745, 783, 807, 910, 948, 955, 1003, 1017, 1025, 1055, 1074, 1092, 1113, 1209, 1219, 1255, 1271, 1294, 1321, 1335, 1369, 1382, 1402, 1418, 1421, 1460, 1487, 1490, 1499, 1504, 1509, 1514, 1517, 1522, 1536, 3009, 3018, 3025, 3028, 3036, 3043, 3045, 3055, 3083, 3097, 3102, 3106, 3110, 3114, 3121, 3859
Zero-point energy: 139.4 kcal/mol
Entropy at 298.15 K (vibrations below 60 cm^-1 counted as 60): 410.6 J/(mol K)
Rotational constants (GHz): 2.436, 1.338, 1.110

## CCC(C)(C)COC, C7H16O

24
CCC(C)(C)COC
H -0.875 1.318 0.213
H 0.148 -2.242 0.967
C 0.256 -1.154 0.972
H -0.327 0.500 2.249
H -1.714 -2.146 -0.696
H -0.372 1.217 -1.481
H -1.558 -0.758 2.115
H 0.548 3.200 0.533
C -1.627 -1.059 -0.708
O 1.159 1.326 -0.104
H -2.331 -0.655 0.019
H -0.123 -1.027 3.092
C 1.254 2.728 -0.159
H 0.716 -2.317 -1.426
H -1.930 -0.710 -1.697
H 1.321 -0.944 1.081
H 0.435 -0.917 -2.465
C -0.485 -0.575 2.169
C -0.190 -0.640 -0.404
H 2.267 2.999 0.125
H 1.052 3.099 -1.169
C 0.740 -1.227 -1.464
C -0.130 0.880 -0.463
H 1.765 -0.898 -1.300

Harmonic vibrations (cm^-1): 60, 93, 129, 173, 217, 234, 245, 263, 286, 332, 343, 369, 422, 480, 520, 749, 790, 907, 945, 956, 983, 1009, 1020, 1035, 1091, 1106, 1166, 1186, 1221, 1231, 1252, 1288, 1313, 1337, 1382, 1400, 1412, 1415, 1430, 1479, 1485, 1494, 1496, 1499, 1507, 1509, 1511, 1516, 1524, 1532, 2964, 2990, 3000, 3025, 3026, 3030, 3040, 3044, 3079, 3096, 3101, 3108, 3114, 3117, 3122, 3136
Zero-point energy: 139.1 kcal/mol
Entropy at 298.15 K (vibrations below 60 cm^-1 counted as 60): 412.5 J/(mol K)
Rotational constants (GHz): 2.450, 1.468, 1.192

## CCC(C)(C)Cc1ccccc1, C12H18

30
CCC(C)(C)Cc1ccccc1
H 3.154 -0.771 2.474
C 1.288 -0.635 3.526
H -1.779 0.299 -3.067
H -2.231 1.584 -1.945
H -0.649 1.611 -2.718
H 0.544 1.711 -0.586
H 0.595 -1.408 -0.754
C 0.203 -0.862 -1.615
H 1.671 -1.083 4.432
H -0.317 -1.601 -2.232
C 1.361 -0.283 -2.420
C -0.037 -0.219 3.455
C 2.120 -0.460 2.426
H -1.032 1.854 0.163
H 1.914 0.470 -1.859
C -0.524 0.360 2.288
C -1.404 0.958 -2.282
C -0.246 1.139 -0.095
C -1.987 -0.642 -0.477
H -2.469 -1.276 -1.223
H -1.627 -1.282 0.329
C -0.844 0.144 -1.116
H 2.284 0.256 0.414
H 1.017 0.180 -3.344
C 0.295 0.531 1.171
H -1.555 0.688 2.244
H 2.063 -1.071 -2.690
H -0.689 -0.340 4.308
C 1.625 0.118 1.261
H -2.743 0.030 -0.066

Harmonic vibrations (cm^-1): 38, 86, 96, 135, 205, 236, 256, 264, 287, 305, 316, 370, 399, 414, 435, 476, 504, 610, 630, 711, 717, 772, 790, 835, 860, 883, 916, 936, 954, 964, 988, 1004, 1011, 1020, 1029, 1051, 1070, 1086, 1105, 1162, 1174, 1200, 1224, 1238, 1256, 1288, 1326, 1337, 1361, 1364, 1384, 1401, 1416, 1420, 1484, 1486, 1488, 1494, 1500, 1509, 1512, 1514, 1523, 1533, 1631, 1653, 3021, 3023, 3025, 3030, 3042, 3063, 3074, 3095, 3100, 3107, 3110, 3113, 3119, 3170, 3174, 3185, 3194, 3206
Zero-point energy: 169.4 kcal/mol
Entropy at 298.15 K (vibrations below 60 cm^-1 counted as 60): 449.0 J/(mol K)
Rotational constants (GHz): 1.706, 0.605, 0.510